Heats of reaction, calculated (gas phase, 298.15 K, from a machine-learned potential, ±2 kJ/mol)

reaction: reaction enthalpy (kJ/mol) | Gibbs energy of reaction (kJ/mol)
CC(CCBr)C1CC1 + ClCl (chlorine) → CC(CCBr)C1CC1Cl + Cl (hydrogen chloride): -118.9 | -116.8
CC(CCBr)C1CC1 + C (methane) → CC1CC1 (methylcyclopropane) + CCCCBr: 22.7 | 11.2